## Bond dissociation enthalpy by substituent, calculated (gas phase, 298.15 K, ±0.5 kcal/mol)

{"substituent": "formyl", "molecule": "O=CCNCC(=O)O", "product": "O=C[CH]NCC(=O)O + [H]", "bond_dissociation_enthalpy_kcal_per_mol": 74.7}
{"substituent": "vinyl", "molecule": "C=CCNCC(=O)O", "product": "C=C[CH]NCC(=O)O + [H]", "bond_dissociation_enthalpy_kcal_per_mol": 79.6}
{"substituent": "carboxy", "molecule": "O=C(O)CNCC(=O)O", "product": "O=C(O)[CH]NCC(=O)O + [H]", "bond_dissociation_enthalpy_kcal_per_mol": 80.8}
{"substituent": "methoxycarbonyl", "molecule": "COC(=O)CNCC(=O)O", "product": "COC(=O)[CH]NCC(=O)O + [H]", "bond_dissociation_enthalpy_kcal_per_mol": 81.6}
{"substituent": "ethynyl", "molecule": "C#CCNCC(=O)O", "product": "C#C[CH]NCC(=O)O + [H]", "bond_dissociation_enthalpy_kcal_per_mol": 82.7}
{"substituent": "cyano", "molecule": "N#CCNCC(=O)O", "product": "N#C[CH]NCC(=O)O + [H]", "bond_dissociation_enthalpy_kcal_per_mol": 83.6}
{"substituent": "nitro", "molecule": "O=C(O)CNC[N+](=O)[O-]", "product": "O=C(O)CN[CH][N+](=O)[O-] + [H]", "bond_dissociation_enthalpy_kcal_per_mol": 86.3}
{"substituent": "methylsulfonyl", "molecule": "CS(=O)(=O)CNCC(=O)O", "product": "CS(=O)(=O)[CH]NCC(=O)O + [H]", "bond_dissociation_enthalpy_kcal_per_mol": 91.0}
{"substituent": "mercapto", "molecule": "O=C(O)CNCS", "product": "O=C(O)CN[CH]S + [H]", "bond_dissociation_enthalpy_kcal_per_mol": 91.3}
{"substituent": "amino", "molecule": "NCNCC(=O)O", "product": "N[CH]NCC(=O)O + [H]", "bond_dissociation_enthalpy_kcal_per_mol": 91.7}
{"substituent": "trifluoromethyl", "molecule": "O=C(O)CNCC(F)(F)F", "product": "O=C(O)CN[CH]C(F)(F)F + [H]", "bond_dissociation_enthalpy_kcal_per_mol": 92.0}
{"substituent": "aminomethyl", "molecule": "NCCNCC(=O)O", "product": "NC[CH]NCC(=O)O + [H]", "bond_dissociation_enthalpy_kcal_per_mol": 92.4}
{"substituent": "ethyl", "molecule": "CCCNCC(=O)O", "product": "CC[CH]NCC(=O)O + [H]", "bond_dissociation_enthalpy_kcal_per_mol": 92.6}
{"substituent": "H", "molecule": "CNCC(=O)O", "product": "[CH2]NCC(=O)O + [H]", "bond_dissociation_enthalpy_kcal_per_mol": 92.9}
{"substituent": "tert-butyl", "molecule": "CC(C)(C)CNCC(=O)O", "product": "CC(C)(C)[CH]NCC(=O)O + [H]", "bond_dissociation_enthalpy_kcal_per_mol": 93.0}
{"substituent": "acetamido", "molecule": "CC(=O)NCNCC(=O)O", "product": "CC(=O)N[CH]NCC(=O)O + [H]", "bond_dissociation_enthalpy_kcal_per_mol": 93.9}
{"substituent": "methoxy", "molecule": "COCNCC(=O)O", "product": "CO[CH]NCC(=O)O + [H]", "bond_dissociation_enthalpy_kcal_per_mol": 94.2}
{"substituent": "hydroxy", "molecule": "O=C(O)CNCO", "product": "O=C(O)CN[CH]O + [H]", "bond_dissociation_enthalpy_kcal_per_mol": 95.5}
{"substituent": "bromo", "molecule": "O=C(O)CNCBr", "product": "O=C(O)CN[CH]Br + [H]", "bond_dissociation_enthalpy_kcal_per_mol": 97.0}
{"substituent": "acetoxy", "molecule": "CC(=O)OCNCC(=O)O", "product": "CC(=O)O[CH]NCC(=O)O + [H]", "bond_dissociation_enthalpy_kcal_per_mol": 98.6}